**Calculated geometry (gas phase, Å, at the energy minimum)**

45
C13H29NSSi
H 2.51 3.00 0.20
C -1.72 -3.84 -2.11
C -0.56 2.04 2.29
H 0.16 2.43 -0.05
H -0.25 -1.44 -3.03
H -0.60 0.10 0.34
H 2.97 1.30 0.17
Si -1.46 -2.30 -1.09
H -1.17 1.13 2.21
C 2.26 2.04 -1.71
C 1.49 0.83 2.57
H 2.38 0.54 2.01
H 3.25 2.28 -2.08
H -1.77 0.89 -1.70
C -0.96 -2.82 0.64
N 0.80 1.86 1.81
H -3.02 -0.50 -0.32
H -0.54 2.08 -2.13
C -0.07 -1.36 -1.96
H 0.87 -0.08 2.67
H -1.67 -3.55 1.03
H -2.05 -3.59 -3.13
C -0.82 1.03 -2.21
H -1.05 2.83 1.72
H -0.55 2.34 3.33
H 1.07 -0.47 0.27
C 0.38 0.29 -0.11
H -2.48 -4.49 -1.67
H -3.86 -2.02 -0.61
H -0.96 0.81 -3.27
H -0.92 -1.98 1.33
H 1.57 2.79 -2.10
C 0.85 1.68 0.35
H 1.06 1.56 4.57
C 1.91 1.31 3.95
C -3.08 -1.36 -0.99
H -3.40 -1.00 -1.97
H 0.03 -3.29 0.63
C 0.24 0.11 -1.62
C 2.23 2.02 -0.19
H 2.54 2.20 3.86
S 1.86 0.43 -2.42
H 0.83 -1.96 -1.76
H 2.48 0.53 4.46
H -0.80 -4.42 -2.20

Structure: CCN(C)[C@H]1CCS[C@@](C)(C[Si](C)(C)C)C1

35
C15H17NO2
C -4.01 -1.51 -2.09
C -3.40 -1.13 -0.74
O -3.53 -2.76 -2.55
C 2.54 1.04 0.29
H 2.79 -1.59 4.08
N 2.74 5.49 -1.58
H 1.32 0.25 3.47
C 0.84 -0.41 1.44
H -0.68 1.82 1.02
H -3.82 -0.72 -2.82
C 0.47 -1.58 -0.60
H -1.31 -2.66 0.14
C 1.24 0.89 0.78
C -1.00 -1.78 -0.41
H -3.88 -0.21 -0.39
H 0.91 -2.42 -1.12
H 3.93 2.35 -0.69
C 2.41 4.50 -1.06
H -5.09 -1.62 -1.99
H 2.53 -2.36 2.42
H -2.57 -2.73 -2.53
H -1.59 -0.04 -1.41
C 1.52 -0.55 2.77
O 1.18 -1.53 0.64
H 0.66 -0.67 -1.18
C -1.92 -0.92 -0.87
C 2.01 3.27 -0.43
C 0.71 3.13 0.05
H 0.01 3.95 -0.05
H -3.61 -1.92 -0.02
C 2.93 2.22 -0.31
C 0.34 1.94 0.65
H -0.25 -0.39 1.60
H 3.24 0.22 0.40
C 2.33 -1.56 3.11

Structure: C=C[C@H](OC/C=C/CCO)c1ccc(C#N)cc1

25
C8H13F3O
H -0.22 2.79 -0.09
H 1.58 -0.09 -1.74
F 1.99 -2.92 -0.27
H -1.55 1.92 1.75
H 1.48 1.31 0.97
H -1.62 -1.27 -0.16
F 0.74 -2.54 -1.99
H 0.60 -1.14 0.94
C 1.61 -0.10 -0.65
H 2.60 -0.45 -0.35
C -0.04 1.79 -0.50
O -2.41 0.03 1.80
C -1.14 0.83 -0.04
C 0.54 -1.06 -0.15
H -0.42 0.58 1.99
H -0.09 1.89 -1.59
F -0.12 -3.33 -0.18
C 1.36 1.30 -0.12
C -0.86 -0.59 -0.54
H -2.09 1.15 -0.48
C 0.78 -2.46 -0.65
C -1.33 0.89 1.46
H -2.55 0.07 2.75
H 2.11 1.99 -0.52
H -0.93 -0.59 -1.63

Structure: OC[C@H]1CCC[C@H](C(F)(F)F)C1